**Reaction energies (calculated, isolated molecules, 298.15 K, ±0.03 eV)**

| reaction | type | heat of reaction (eV) |
| --- | --- | --- |
| CCN1CCOC(Cl)C1 + O = CCN1CCOC(O)C1 + Cl | exchange of chlorine for hydroxyl | -0.017 |
| CCN1CCOC(Cl)C1 + C = CC + CN1CCOC(Cl)C1 | exchange of groups with methane | 0.158 |
| CCN1CCOC(Cl)C1 + ClCl = CCN1CCOC(Cl)(Cl)C1 + Cl | chlorination of a saturated carbon | -1.209 |
| CCN1CCOC(Cl)C1 + ClCl = CCN1CC(Cl)OC(Cl)C1 + Cl | chlorination of a saturated carbon | -1.300 |
| CCN1CCOC(N(C)C)C1 + ClCl = CCN1CC(N(C)C)OCC1Cl + Cl | chlorination of a saturated carbon | -1.448 |
| CCN1CCOC(N(C)C)C1 + ClCl = CC(Cl)N1CCOC(N(C)C)C1 + Cl | chlorination of a saturated carbon | -1.565 |
| CCN1CCOC(N(C)C)C1 + C = CC + CN1CCOC(N(C)C)C1 | exchange of groups with methane | 0.154 |
| CCN1CCOC(NC(C)=O)C1 + C = CC + CCN1CCOC(NC=O)C1 | exchange of groups with methane | 0.409 |
| CCN1CCOC(NC(C)=O)C1 + O = CC(=O)O + CCN1CCOC(N)C1 | hydrolysis of the C(=O)-N bond | 0.098 |
| CCN1CCOC(NC(C)=O)C1 + ClCl = CC(=O)NC1CN(CCCl)CCO1 + Cl | chlorination of a saturated carbon | -1.145 |
| CCN1CCOC(NC(C)=O)C1 + ClCl = CCN1CCOC(Cl)(NC(C)=O)C1 + Cl | chlorination of a saturated carbon | -1.332 |
| CCN1CCOC(O)C1 + ClCl = CCN1CC(O)OC(Cl)C1 + Cl | chlorination of a saturated carbon | -1.345 |
| CCN1CCOC(O)C1 = CCN1C=COCC1 + O | loss of water | 0.570 |
| CCN1CCOC(O)C1 + ClCl = CCN1CCOC(O)C1Cl + Cl | chlorination of a saturated carbon | -1.446 |
| CCN1CCOC(O)C1 = CCN1CCOC(=O)C1 + [H][H] | loss of hydrogen from the alcohol | 0.395 |
| CCN1CCOC(OC(C)=O)C1 + ClCl = CCN1CC(Cl)OC(OC(C)=O)C1 + Cl | chlorination of a saturated carbon | -1.319 |
| CCN1CCOC(OC(C)=O)C1 + ClCl = CCN1CCOC(OC(=O)CCl)C1 + Cl | chlorination of a saturated carbon | -0.974 |
| CCN1CCOC(OC(C)=O)C1 + O = CC(=O)O + CCN1CCOC(O)C1 | hydrolysis of the C(=O)-O bond | -0.003 |
| CCN1CCOC(OC(C)=O)C1 + C = CC + CCN1CCOC(OC=O)C1 | exchange of groups with methane | 0.438 |
| CCN1CCOCC1 + C = CC + CN1CCOCC1 | exchange of groups with methane | 0.152 |
| CCN1CCOCC1 + ClCl = CCN1CCOC(Cl)C1 + Cl | chlorination of a saturated carbon | -1.418 |
| CCN1CCOCC1 + ClCl = CC(Cl)N1CCOCC1 + Cl | chlorination of a saturated carbon | -1.556 |
| CN(C)C1CN(Br)CCO1 + ClCl = CN(C)C1OCCN(Br)C1Cl + Cl | chlorination of a saturated carbon | -1.243 |
| CN(C)C1CN(Br)CCO1 + ClCl = CN(C)C1(Cl)CN(Br)CCO1 + Cl | chlorination of a saturated carbon | -1.483 |
| CN(C)C1CN(C#N)CCO1 + ClCl = CN(CCl)C1CN(C#N)CCO1 + Cl | chlorination of a saturated carbon | -1.371 |
| CN(C)C1CN(C#N)CCO1 + ClCl = CN(C)C1CN(C#N)CC(Cl)O1 + Cl | chlorination of a saturated carbon | -1.370 |
| CN(C)C1CN(C#N)CCO1 + O = CN(C)C1CN(C(N)=O)CCO1 | addition of water to the C≡N bond | -1.290 |
| CN(C)C1CN(C(=O)O)CCO1 + CN = CNC(=O)N1CCOC(N(C)C)C1 + O | condensation of the acid with methylamine | -0.126 |
| CN(C)C1CN(C(=O)O)CCO1 + ClCl = CN(C)C1(Cl)CN(C(=O)O)CCO1 + Cl | chlorination of a saturated carbon | -1.555 |
| CN(C)C1CN(C(=O)O)CCO1 + ClCl = CN(C)C1CN(C(=O)O)CC(Cl)O1 + Cl | chlorination of a saturated carbon | -1.338 |
| CN(C)C1CN(C(=O)O)CCO1 + CO = COC(=O)N1CCOC(N(C)C)C1 + O | esterification with methanol | -0.178 |
| CN(C)C1CN(C(F)(F)F)CCO1 + ClCl = CN(C)C1OCCN(C(F)(F)F)C1Cl + Cl | chlorination of a saturated carbon | -1.171 |
| CN(C)C1CN(C(F)(F)F)CCO1 + ClCl = CN(C)C1CN(C(F)(F)F)C(Cl)CO1 + Cl | chlorination of a saturated carbon | -1.322 |
| CN(C)C1CN(CN)CCO1 + ClCl = CN(C)C1CN(CN)CC(Cl)O1 + Cl | chlorination of a saturated carbon | -1.362 |
| CN(C)C1CN(CN)CCO1 + ClCl = CN(C)C1OCCN(CN)C1Cl + Cl | chlorination of a saturated carbon | -1.371 |
| CN(C)C1CN(Cl)CCO1 + ClCl = CN(C)C1CN(Cl)C(Cl)CO1 + Cl | chlorination of a saturated carbon | -1.256 |
| CN(C)C1CN(Cl)CCO1 + ClCl = CN(CCl)C1CN(Cl)CCO1 + Cl | chlorination of a saturated carbon | -1.408 |